# Computed reaction enthalpies from bond strengths (gas phase, 298.15 K, bond dissociation enthalpies in kJ/mol, ±1.8 kJ/mol)

Oc1csc(F)n1 + [H][H] -> Fc1nccs1 + O
Broken: C-O in Oc1csc(F)n1 484, H-H in [H][H] 435
Formed: C-H in Fc1nccs1 481, O-H in O 496
ΔH = 919 - 977 = -58 kJ/mol